Enthalpies of isomers (calculated, isolated molecules, 298.15 K)

C11H12 (±0.02 eV)

isomer                enthalpy above the lowest of these (eV)
C(=C\C1CC1)/c1ccccc1  0.568
C=CC/C=C/c1ccccc1     0.314
C=C/C=C/Cc1ccccc1     0.222
C=C/C=C/c1ccc(C)cc1   0.000

C5H7ClN2 (±0.016 eV)

isomer                    enthalpy above the lowest of these (eV)
ClCN1C=CNC=C1             1.379
C/N=C(/CCl)CC#N           0.961
C=CC[C@@](N)(Cl)C#N       0.942
CCc1cc(Cl)[nH]n1          0.578
CCc1cc(Cl)n[nH]1          0.537
NCc1cc[nH]c1Cl            0.483
ClCNc1ccc[nH]1            0.388
Cc1cc(CCl)n[nH]1          0.387
NCc1ccc(Cl)[nH]1          0.379
N#C[C@@H]1CC[C@@H](Cl)N1  0.332
CCc1c[nH]c(Cl)n1          0.045
CCc1nc(Cl)c[nH]1          0.000

C8H9NO3 (±0.01 eV)

isomer                  enthalpy above the lowest of these (eV)
CC(=O)OC/C=C\C(=O)CC#N  0.050
CC(=O)OC/C=C/C(=O)CC#N  0.000

C12H18N2O3 (±0.012 eV)

isomer                                        enthalpy above the lowest of these (eV)
C#C[C@@]1(NO)C[C@@H](/C=N\OC=C)[C@@H](CC)CO1  0.091
C#C[C@@]1(NO)C[C@@H](/C=N\OC=C)[C@H](CC)CO1   0.035
C#C[C@@]1(NO)C[C@@H](/C=N/OC=C)[C@H](CC)CO1   0.020
C#C[C@@]1(NO)C[C@@H](/C=N/OC=C)[C@@H](CC)CO1  0.000

C7H12OS (±0.008 eV)

isomer                      enthalpy above the lowest of these (eV)
C=C[C@@H](C1CC1)[S@@](C)=O  0.006
C=C[C@@H](C1CC1)[S@](C)=O   0.000

C9H12N2 (±0.009 eV)

isomer            enthalpy above the lowest of these (eV)
NC/N=C\Cc1ccccc1  0.143
NC/N=C/Cc1ccccc1  0.000

C6H10O2 (±0.008 eV)

isomer          enthalpy above the lowest of these (eV)
C=C/C=C(/O)CCO  0.062
C=C/C=C(\O)CCO  0.000

C14H15NO2 (±0.012 eV)

isomer                        enthalpy above the lowest of these (eV)
C=C(CO/C=C/CC#N)c1ccc(OC)cc1  0.053
C=C(CO/C=C\CC#N)c1ccc(OC)cc1  0.000